# Computed conformers (isolated molecules, atoms numbered as in the SMILES, hydrogens last, ±0.4 kJ/mol)

## C=CCOB(O)O

| conformer | shape | energy above the lowest (kJ/mol) |
| --- | --- | --- |
| 1 | C1-C2-C3-O4 122°; C2-C3-O4-B5 -90°; C3-O4-B5-O6 -4°; O4-B5-O6-H13 -179°; O4-B5-O7-H14 -1° | 0.00 |
| 2 | C1-C2-C3-O4 127°; C2-C3-O4-B5 -179°; C3-O4-B5-O6 0°; O4-B5-O6-H13 180°; O4-B5-O7-H14 0° | 1.21 |

14
C=CCOB(O)O conformer 1, 0.00 kJ/mol
C -0.10 1.12 2.02
C 0.78 0.42 1.30
C 0.43 -0.86 0.62
O 0.69 -0.76 -0.78
B -0.29 -0.33 -1.63
O -1.55 -0.07 -1.16
O -0.02 -0.18 -2.96
H -1.12 0.79 2.13
H 0.18 2.04 2.52
H 1.79 0.77 1.18
H 1.06 -1.67 0.98
H -0.61 -1.11 0.80
H -2.13 0.21 -1.87
H 0.90 -0.38 -3.15

14
C=CCOB(O)O conformer 2, 1.21 kJ/mol
C 0.68 -1.86 -1.94
C 1.01 -1.16 -0.86
C 0.36 0.13 -0.49
O -0.10 0.03 0.86
B -0.76 1.09 1.42
O -0.97 2.23 0.70
O -1.21 1.00 2.71
H 1.19 -2.77 -2.20
H -0.12 -1.53 -2.60
H 1.80 -1.50 -0.20
H 1.07 0.96 -0.56
H -0.48 0.35 -1.15
H -1.45 2.88 1.21
H -1.00 0.16 3.10

## CC#CCOB(O)O

| conformer | shape | energy above the lowest (kJ/mol) |
| --- | --- | --- |
| 1 | C3-C4-O5-B6 85°; C4-O5-B6-O7 5°; O5-B6-O7-H14 180°; O5-B6-O8-H15 2° | 0.00 |
| 2 | C3-C4-O5-B6 84°; C4-O5-B6-O7 5°; O5-B6-O7-H14 -180°; O5-B6-O8-H15 2° | 0.01 |
| 3 | C3-C4-O5-B6 -59°; C4-O5-B6-O7 -169°; O5-B6-O7-H14 -177°; O5-B6-O8-H15 13° | 7.27 |

15
CC#CCOB(O)O conformer 1, 0.00 kJ/mol
C -1.55 -2.11 -1.79
C -1.23 -0.90 -1.05
C -0.97 0.10 -0.43
C -0.64 1.31 0.33
O 0.18 1.01 1.46
B 1.53 0.91 1.31
O 2.12 1.20 0.11
O 2.30 0.54 2.37
H -1.90 -2.89 -1.12
H -2.32 -1.92 -2.53
H -0.67 -2.48 -2.32
H -0.13 2.02 -0.32
H -1.54 1.77 0.71
H 3.07 1.09 0.15
H 1.76 0.35 3.14

15
CC#CCOB(O)O conformer 2, 0.01 kJ/mol
C 0.47 -2.84 -1.32
C 0.62 -1.68 -0.44
C 0.72 -0.73 0.29
C 0.84 0.44 1.16
O 0.53 1.65 0.47
B -0.77 2.03 0.35
O -1.77 1.32 0.96
O -1.08 3.14 -0.38
H 1.15 -3.64 -1.02
H -0.54 -3.23 -1.28
H 0.70 -2.57 -2.35
H 1.87 0.54 1.51
H 0.19 0.32 2.02
H -2.63 1.70 0.79
H -0.30 3.54 -0.77

15
CC#CCOB(O)O conformer 3, 7.27 kJ/mol
C -2.05 2.05 0.50
C -0.77 1.45 0.11
C 0.28 0.97 -0.23
C 1.54 0.33 -0.61
O 1.40 -0.99 -1.08
B 0.84 -1.97 -0.30
O 0.96 -3.24 -0.77
O 0.21 -1.75 0.90
H -2.75 1.28 0.82
H -1.91 2.75 1.32
H -2.49 2.58 -0.34
H 2.00 0.90 -1.42
H 2.23 0.35 0.24
H 0.51 -3.86 -0.20
H 0.00 -0.83 1.06

## CC(=O)COB(O)O

| conformer | shape | energy above the lowest (kJ/mol) |
| --- | --- | --- |
| 1 | C1-C2-C4-O5 -11°; C2-C4-O5-B6 91°; C4-O5-B6-O7 -2°; O5-B6-O7-H14 179°; O5-B6-O8-H15 -1° | 0.00 |
| 2 | C1-C2-C4-O5 -93°; C2-C4-O5-B6 -79°; C4-O5-B6-O7 -165°; O5-B6-O7-H14 -176°; O5-B6-O8-H15 16°; hydrogen bond O8-H···O3 1.94 Å | 10.88 |
| 3 | C1-C2-C4-O5 -4°; C2-C4-O5-B6 178°; C4-O5-B6-O7 0°; O5-B6-O7-H14 -180°; O5-B6-O8-H15 180° | 17.83 |

15
CC(=O)COB(O)O conformer 1, 0.00 kJ/mol
C 1.28 -1.34 0.01
C 0.63 -0.91 -1.27
O 1.06 -1.21 -2.36
C -0.63 -0.05 -1.20
O -1.17 0.05 0.11
B -0.80 1.07 0.93
O 0.13 1.97 0.53
O -1.35 1.17 2.18
H 1.59 -0.46 0.57
H 0.58 -1.89 0.63
H 2.15 -1.95 -0.22
H -1.38 -0.51 -1.84
H -0.38 0.93 -1.60
H 0.29 2.65 1.19
H -2.00 0.48 2.34

15
CC(=O)COB(O)O conformer 2, 10.88 kJ/mol
C -0.87 -1.80 1.26
C -0.45 -0.38 1.03
O 0.33 0.20 1.77
C -0.98 0.32 -0.21
O -0.05 0.17 -1.27
B 1.08 0.97 -1.31
O 1.74 0.97 -2.50
O 1.53 1.73 -0.27
H -0.63 -2.38 0.37
H -1.95 -1.85 1.39
H -0.37 -2.21 2.13
H -1.15 1.37 0.03
H -1.91 -0.12 -0.54
H 2.53 1.50 -2.45
H 1.14 1.50 0.58

15
CC(=O)COB(O)O conformer 3, 17.83 kJ/mol
C 1.86 1.29 0.73
C 0.89 0.51 1.57
O 0.96 0.46 2.78
C -0.22 -0.25 0.87
O -0.19 -0.01 -0.52
B -1.09 -0.64 -1.33
O -2.00 -1.49 -0.76
O -0.99 -0.35 -2.66
H 1.33 2.05 0.15
H 2.33 0.63 0.00
H 2.60 1.75 1.37
H -1.17 0.06 1.31
H -0.08 -1.31 1.09
H -2.60 -1.91 -1.37
H -1.63 -0.80 -3.22

## CC(=O)NCOB(O)O

| conformer | shape | energy above the lowest (kJ/mol) |
| --- | --- | --- |
| 1 | C1-C2-N4-C5 179°; C2-N4-C5-O6 -94°; N4-C5-O6-B7 91°; C5-O6-B7-O8 -10°; O6-B7-O8-H16 -13°; hydrogen bond O8-H···O3 1.79 Å | 0.00 |
| 2 | C1-C2-N4-C5 178°; C2-N4-C5-O6 -94°; N4-C5-O6-B7 91°; C5-O6-B7-O8 -10°; O6-B7-O8-H16 -13°; hydrogen bond O8-H···O3 1.81 Å | 4.10 |
| 3 | C1-C2-N4-C5 -176°; C2-N4-C5-O6 93°; N4-C5-O6-B7 67°; C5-O6-B7-O8 -1°; O6-B7-O8-H16 178° | 8.43 |

17
CC(=O)NCOB(O)O conformer 1, 0.00 kJ/mol
C 1.40 -2.10 -1.05
C 1.05 -0.85 -0.30
O 1.22 -0.76 0.91
N 0.53 0.17 -1.04
C 0.13 1.42 -0.46
O -1.23 1.47 -0.13
B -1.69 1.09 1.11
O -0.94 0.47 2.06
O -2.99 1.40 1.36
H 0.72 -2.89 -0.74
H 1.35 -1.99 -2.13
H 2.41 -2.40 -0.77
H 0.33 -0.00 -2.01
H 0.31 2.20 -1.20
H 0.76 1.59 0.41
H -0.09 0.11 1.77
H -3.26 1.08 2.22

17
CC(=O)NCOB(O)O conformer 2, 4.10 kJ/mol
C 2.71 0.36 0.24
C 1.34 0.21 -0.37
O 0.88 1.04 -1.15
N 0.65 -0.89 -0.00
C -0.68 -1.17 -0.46
O -1.68 -0.70 0.41
B -2.23 0.57 0.29
O -1.76 1.54 -0.52
O -3.33 0.83 1.04
H 2.61 0.65 1.28
H 3.27 -0.57 0.19
H 3.25 1.14 -0.29
H 1.05 -1.49 0.71
H -0.80 -2.24 -0.53
H -0.78 -0.72 -1.45
H -0.88 1.39 -0.90
H -3.61 0.06 1.53

17
CC(=O)NCOB(O)O conformer 3, 8.43 kJ/mol
C 1.05 1.83 1.85
C 1.40 0.73 0.87
O 2.38 0.03 0.99
N 0.53 0.62 -0.18
C 0.66 -0.42 -1.15
O -0.12 -1.57 -0.85
B -1.48 -1.46 -0.88
O -2.06 -0.26 -1.18
O -2.27 -2.54 -0.62
H 1.37 2.79 1.43
H -0.02 1.88 2.04
H 1.59 1.66 2.77
H -0.33 1.14 -0.17
H 1.70 -0.74 -1.16
H 0.36 -0.04 -2.13
H -3.02 -0.33 -1.20
H -1.74 -3.32 -0.41

## CCCOB(O)O

| conformer | shape | energy above the lowest (kJ/mol) |
| --- | --- | --- |
| 1 | C1-C2-C3-O4 -177°; C2-C3-O4-B5 -86°; C3-O4-B5-O6 179°; O4-B5-O6-H15 0°; O4-B5-O7-H16 -179° | 0.00 |
| 2 | C1-C2-C3-O4 178°; C2-C3-O4-B5 143°; C3-O4-B5-O6 -1°; O4-B5-O6-H15 -180°; O4-B5-O7-H16 -1° | 1.66 |
| 3 | C1-C2-C3-O4 -64°; C2-C3-O4-B5 177°; C3-O4-B5-O6 180°; O4-B5-O6-H15 0°; O4-B5-O7-H16 0° | 14.16 |
| 4 | C1-C2-C3-O4 179°; C2-C3-O4-B5 -180°; C3-O4-B5-O6 180°; O4-B5-O6-H15 0°; O4-B5-O7-H16 0° | 14.68 |
| 5 | C1-C2-C3-O4 -179°; C2-C3-O4-B5 179°; C3-O4-B5-O6 0°; O4-B5-O6-H15 -1°; O4-B5-O7-H16 180° | 15.11 |

16
CCCOB(O)O conformer 1, 0.00 kJ/mol
C 2.01 1.19 0.79
C 0.86 0.79 -0.13
C 0.50 -0.66 0.05
O -0.53 -1.06 -0.86
B -1.83 -0.88 -0.54
O -2.81 -1.23 -1.43
O -2.19 -0.35 0.67
H 1.74 1.04 1.84
H 2.90 0.60 0.59
H 2.27 2.24 0.67
H 1.14 0.96 -1.17
H -0.02 1.40 0.08
H 1.36 -1.30 -0.17
H 0.18 -0.85 1.07
H -2.44 -1.59 -2.23
H -3.14 -0.30 0.77

16
CCCOB(O)O conformer 2, 1.66 kJ/mol
C 2.28 0.10 -1.24
C 1.15 -0.65 -0.55
C -0.06 0.24 -0.36
O -1.11 -0.51 0.24
B -1.94 0.06 1.16
O -1.78 1.35 1.56
O -2.95 -0.69 1.70
H 1.97 0.44 -2.23
H 2.58 0.97 -0.67
H 3.15 -0.54 -1.37
H 1.47 -1.01 0.42
H 0.85 -1.52 -1.14
H 0.19 1.10 0.27
H -0.41 0.62 -1.32
H -2.44 1.60 2.21
H -2.97 -1.57 1.33

16
CCCOB(O)O conformer 3, 14.16 kJ/mol
C 0.71 1.98 -0.54
C -0.36 1.07 -1.12
C -0.78 -0.02 -0.15
O 0.33 -0.87 0.10
B 0.24 -1.90 0.99
O 1.33 -2.69 1.20
O -0.88 -2.21 1.71
H 1.60 1.40 -0.27
H 0.35 2.48 0.36
H 1.01 2.74 -1.26
H -1.25 1.65 -1.38
H -0.00 0.59 -2.04
H -1.12 0.43 0.78
H -1.60 -0.61 -0.58
H 2.07 -2.41 0.66
H -1.63 -1.64 1.54

16
CCCOB(O)O conformer 4, 14.68 kJ/mol
C 2.16 0.40 -1.24
C 1.35 0.36 0.05
C -0.08 -0.04 -0.21
O -0.79 -0.07 1.02
B -2.11 -0.42 1.05
O -2.75 -0.44 2.26
O -2.86 -0.75 -0.04
H 2.19 -0.58 -1.71
H 3.19 0.70 -1.05
H 1.74 1.11 -1.95
H 1.36 1.34 0.53
H 1.79 -0.35 0.76
H -0.55 0.68 -0.89
H -0.11 -1.02 -0.69
H -2.16 -0.20 2.97
H -2.38 -0.72 -0.86

## COCCOB(O)O

| conformer | shape | energy above the lowest (kJ/mol) |
| --- | --- | --- |
| 1 | C1-O2-C3-C4 -175°; O2-C3-C4-O5 77°; C3-C4-O5-B6 -84°; C4-O5-B6-O7 16°; O5-B6-O7-H16 18°; hydrogen bond O7-H···O2 1.85 Å | 0.00 |
| 2 | C1-O2-C3-C4 179°; O2-C3-C4-O5 180°; C3-C4-O5-B6 -85°; C4-O5-B6-O7 178°; O5-B6-O7-H16 0° | 19.58 |
| 3 | C1-O2-C3-C4 174°; O2-C3-C4-O5 -73°; C3-C4-O5-B6 167°; C4-O5-B6-O7 -180°; O5-B6-O7-H16 -180° | 20.62 |
| 4 | C1-O2-C3-C4 179°; O2-C3-C4-O5 -179°; C3-C4-O5-B6 -123°; C4-O5-B6-O7 178°; O5-B6-O7-H16 179° | 21.45 |
| 5 | C1-O2-C3-C4 175°; O2-C3-C4-O5 -68°; C3-C4-O5-B6 105°; C4-O5-B6-O7 11°; O5-B6-O7-H16 -177° | 21.67 |

17
COCCOB(O)O conformer 1, 0.00 kJ/mol
C 0.08 -2.41 0.45
O -0.15 -1.02 0.57
C -1.09 -0.54 -0.38
C -1.18 0.96 -0.27
O -0.09 1.63 -0.86
B 1.09 1.84 -0.20
O 1.47 1.18 0.93
O 1.91 2.78 -0.74
H 0.46 -2.65 -0.55
H 0.82 -2.68 1.19
H -0.84 -2.97 0.63
H -2.07 -0.99 -0.18
H -0.77 -0.82 -1.39
H -1.28 1.23 0.78
H -2.07 1.29 -0.80
H 0.96 0.37 1.07
H 2.74 2.82 -0.26

17
COCCOB(O)O conformer 2, 19.58 kJ/mol
C -2.80 0.50 0.82
O -1.87 -0.41 0.29
C -0.55 0.01 0.48
C 0.36 -1.06 -0.09
O 1.71 -0.70 0.07
B 2.36 0.11 -0.83
O 3.66 0.44 -0.58
O 1.81 0.61 -1.98
H -3.79 0.11 0.63
H -2.66 0.62 1.90
H -2.70 1.49 0.35
H -0.37 0.97 -0.01
H -0.33 0.14 1.55
H 0.20 -2.00 0.44
H 0.10 -1.24 -1.14
H 3.96 0.05 0.23
H 0.91 0.35 -2.13

17
COCCOB(O)O conformer 3, 20.62 kJ/mol
C 0.57 -1.43 -2.56
O 0.42 -0.42 -1.59
C -0.76 -0.60 -0.83
C -0.78 0.42 0.28
O 0.18 0.06 1.25
B 0.56 0.93 2.22
O 1.49 0.48 3.11
O 0.08 2.21 2.37
H -0.26 -1.43 -3.27
H 0.63 -2.41 -2.09
H 1.49 -1.23 -3.09
H -0.78 -1.60 -0.40
H -1.64 -0.47 -1.46
H -1.78 0.45 0.72
H -0.55 1.40 -0.15
H 1.70 1.15 3.76
H -0.58 2.47 1.72

17
COCCOB(O)O conformer 4, 21.45 kJ/mol
C -1.80 -2.25 1.29
O -0.55 -1.77 0.87
C -0.57 -0.38 0.64
C 0.83 0.02 0.21
O 0.85 1.42 -0.00
B 1.21 2.01 -1.17
O 1.12 3.37 -1.20
O 1.66 1.36 -2.29
H -1.71 -3.32 1.45
H -2.57 -2.06 0.53
H -2.11 -1.76 2.22
H -0.85 0.16 1.54
H -1.28 -0.13 -0.15
H 1.10 -0.55 -0.68
H 1.54 -0.23 1.00
H 1.41 3.71 -2.05
H 1.73 0.41 -2.21